## Geometry (calculated, gas phase, Å, at the energy minimum)

23
C5H12N5P
N 1.350 -1.216 1.365
N 2.887 0.386 1.053
H 0.401 2.461 -0.969
H -1.383 -1.874 -2.516
H -0.806 -0.398 0.968
H -1.089 -2.154 -0.783
N 2.468 -1.633 1.909
C 1.624 0.012 0.844
P -1.543 0.210 -1.286
H 1.026 2.774 0.667
C -3.206 -0.201 -0.622
H -1.167 1.331 0.854
H 0.164 -1.422 -1.800
N 3.345 -0.683 1.706
H 2.099 2.132 -0.588
C 1.085 2.108 -0.201
H -3.682 0.699 -0.233
C -0.909 -1.478 -1.619
H -3.155 -0.950 0.170
H 4.293 -0.754 2.031
N 0.722 0.748 0.140
H -3.829 -0.584 -1.429
C -0.696 0.485 0.340
SMILES: CN(CP(C)C)c1nn[nH]n1

41
C17H18N5P
C -2.173 -1.132 0.193
P 2.357 -0.068 -1.998
H 3.436 0.096 -4.170
C -1.207 -1.690 -1.971
H 0.733 -0.456 -3.793
H 2.839 -2.344 -1.203
N -0.292 -0.657 -1.945
C 1.432 1.910 1.462
C 0.884 -0.868 -2.788
H 1.050 -1.939 -2.896
C -0.461 2.062 3.436
N -2.138 -1.840 -0.954
H 2.431 3.374 2.705
N -2.349 -3.493 -2.392
C -0.879 0.675 -2.110
C 2.718 -1.360 -0.746
C 0.315 1.129 1.337
H -3.315 1.467 5.184
H 2.208 1.892 0.710
H -1.689 0.818 -1.400
C -1.885 0.426 2.293
C -0.679 1.192 2.341
C 3.595 -0.508 -3.278
C -2.095 -0.433 1.174
C -2.576 1.398 4.398
H 3.546 -1.564 -3.549
H -1.233 2.820 5.287
H 1.900 -1.400 -0.028
N 0.658 2.834 3.550
C -1.431 2.148 4.464
H 4.593 -0.289 -2.900
H 3.628 -1.104 -0.205
H -3.623 -3.385 -0.699
H -0.110 1.418 -1.911
N -1.323 -2.659 -2.833
H -1.257 0.814 -3.128
H -3.720 -0.045 3.263
H 0.185 0.470 0.488
C -2.816 -2.993 -1.292
C 1.553 2.749 2.593
C -2.810 0.535 3.309
SMILES: CN(CP(C)C)c1nncn1C#Cc1cccc2ncccc12